# Enthalpies of isomers, computed (isolated molecules, 298.15 K)

## C12H14N2 (±0.2 kcal/mol)

isomer	ΔH relative to the lowest isomer listed (kcal/mol)
C=C/C=C\N[C@H](C=C)c1ccncc1	1.7
C=C/C=C/N[C@H](C=C)c1ccncc1	0.0

## C9H13N4O5PS (±0.9 kcal/mol)

isomer	ΔH relative to the lowest isomer listed (kcal/mol)
C[P@](CC(=O)OCCN)CC(=O)c1nnsc1[N+](=O)[O-]	9.5
CP(C)O[C@H](C(=O)OC/C=N/O)/C(=N/O)c1cnns1	0.0

## C13H19N5 (±0.3 kcal/mol)

isomer	ΔH relative to the lowest isomer listed (kcal/mol)
C(=N/[C@H]1NCC[C@H]2NCCC[C@H]21)/c1ccnnc1	8.0
C(=N/[C@H]1NCC[C@@H]2NCCC[C@@H]12)/c1ccnnc1	6.6
C(=N/[C@H]1NCC[C@@H]2NCCC[C@H]12)/c1ccnnc1	0.9
C(=N/[C@H]1NCC[C@H]2NCCC[C@@H]21)/c1ccnnc1	0.0